Computed conformers of COc1nc(O[C@H](/C=C\Cl)B(O)O)c(C#N)nc1CCO (gas phase, atoms numbered as in the SMILES, hydrogens last, machine-learned potential, ±0.4 kJ/mol):

conformer: shape | ΔE (kJ/mol)
- 1: C1-O2-C3-N4 1°; N4-C5-O6-C7 -2°; C5-O6-C7-C8 -74°; O6-C7-C8-C9 141°; O6-C7-B11-O12 2° | 0.00
- 2: C1-O2-C3-N4 0°; N4-C5-O6-C7 -1°; C5-O6-C7-C8 -69°; O6-C7-C8-C9 -68°; O6-C7-B11-O12 -14° | 22.33
- 3: C1-O2-C3-N4 1°; N4-C5-O6-C7 0°; C5-O6-C7-C8 177°; O6-C7-C8-C9 143°; O6-C7-B11-O12 -151° | 25.10
- 4: C1-O2-C3-N4 -3°; N4-C5-O6-C7 -2°; C5-O6-C7-C8 175°; O6-C7-C8-C9 -46°; O6-C7-B11-O12 -145° | 29.28
- 5: C1-O2-C3-N4 5°; N4-C5-O6-C7 1°; C5-O6-C7-C8 -173°; O6-C7-C8-C9 -132°; O6-C7-B11-O12 32° | 34.13